Tautomeric equilibria, computed (isolated molecules, 298.15 K, from a machine-learned potential, ±0.02 eV):

tautomer A: tautomer B | ΔH (A to B) (eV) | ΔG (A to B) (eV)
- CC(=O)NN1CCOC(O)C1: CC(O)=NN1CCOC(O)C1 | 0.133 | 0.184
- CC(=O)NN1CCOC(O)C1: C=C(O)NN1CCOC(O)C1 | 0.927 | 0.952
- C=Cc1cc(C(C)C)nc(NC(C)=O)n1: C=CC1=CC(=C(C)C)NC(NC(C)=O)=N1 | 0.583 | 0.517
- C=Cc1cc(C(C)C)nc(NC(C)=O)n1: C=CC1=CC(=C(C)C)N=C(NC(=C)O)N1 | 1.648 | 1.616
- C=Cc1cc(C(C)C)nc(NC(C)=O)n1: C=CC1=CC(=C(C)C)NC(=NC(=C)O)N1 | 1.637 | 1.596
- C=Cc1cc(C(C)C)nc(NC(C)=O)n1: C=Cc1cc(C(C)C)nc(=NC(=C)O)[nH]1 | 1.462 | 1.468
- C[Si](C)(C)C1NC(=O)C1C(F)(F)F: C[Si](C)(C)C1N=C(O)C1C(F)(F)F | 0.619 | 0.628
- C[Si](C)(C)C1NC(=O)C1C(F)(F)F: C[Si](C)(C)C1NC(O)=C1C(F)(F)F | 1.142 | 1.150
- CC(=O)C1CCCCC1c1ccccc1: C=C(O)C1CCCCC1c1ccccc1 | 0.520 | 0.539
- CC(=O)C1CCCCC1c1ccccc1: CC(O)=C1CCCCC1c1ccccc1 | 0.606 | 0.617
- NC(=O)c1cc(CO)oc1C(=O)O: N=C(O)c1cc(CO)oc1C(=O)O | 0.611 | 0.628
- CC(=O)Nc1cocc1C#N: CC(O)=Nc1cocc1C#N | 0.502 | 0.534
- CC(=O)Nc1cocc1C#N: C=C(O)Nc1cocc1C#N | 1.125 | 1.137